**Geometry, calculated (isolated molecules, Å, at the energy minimum)**

34
C9H13BN2O8S
C -1.225 1.168 -2.221
C 0.546 1.021 0.392
H -4.676 -0.578 -0.535
H -0.557 -1.944 -0.931
B -3.198 -1.581 0.226
O -4.517 -1.355 0.004
H -1.962 -2.834 1.069
O -2.900 -2.692 0.947
C -2.082 -0.566 -0.300
H 1.601 0.236 4.172
H -0.424 -0.942 -3.429
O 1.214 1.555 2.620
S -2.535 -0.054 -1.983
C 1.841 1.234 3.819
O 0.219 2.174 0.269
H -1.337 1.550 -3.235
O 1.571 -0.560 1.922
C 0.162 0.562 -2.051
H 1.622 -1.612 -4.206
C 1.621 -0.831 -3.434
C 0.412 -0.049 -0.661
O 3.815 1.455 2.565
H 0.903 1.347 -2.205
H 1.378 -0.558 -0.697
H -1.361 1.987 -1.520
C 1.177 0.553 1.718
H -2.162 0.334 0.324
H -0.405 -1.447 0.747
N 3.344 1.257 3.664
N 0.375 -0.438 -3.079
C -0.650 -1.090 -0.257
O 3.952 1.065 4.702
H 1.599 2.001 4.544
O 2.639 -0.369 -2.960
SMILES: O=CN[C@H]1CS[C@@H](B(O)O)C[C@@H]1C(=O)C(=O)OC[N+](=O)[O-]

14
C4H5N3OS
S -1.738 -0.990 -0.104
C -1.403 1.199 0.992
N -2.747 1.071 0.804
C -0.655 0.141 0.545
N -3.078 -0.035 0.234
C 1.415 -1.102 -1.477
C 0.836 -0.004 0.610
H -1.022 2.089 1.467
H 1.245 0.817 1.194
H 1.790 0.865 -1.091
H 1.892 -0.969 -2.456
H 1.098 -0.940 1.101
O 0.895 -2.142 -1.126
N 1.472 0.001 -0.693
SMILES: O=CNCc1cnns1

16
C5H6BrN3O
H -3.421 -0.602 -0.225
H 1.624 0.768 -1.071
H 2.662 0.355 2.294
N -1.572 -1.487 -0.859
C -2.363 -0.483 -0.370
N 0.900 1.096 -0.444
C 2.293 0.166 1.277
Br -2.063 2.259 0.520
H 0.524 -1.725 -1.251
H -1.899 -2.399 -1.112
O 2.612 -0.802 0.615
C -0.270 -1.075 -0.934
C -0.223 0.231 -0.509
N 1.461 1.137 0.842
C -1.547 0.596 -0.151
H 1.282 1.965 1.380
SMILES: O=CNNc1c[nH]cc1Br

14
C3H5N5O
H -2.729 -0.742 1.717
C -2.199 -0.200 0.956
N 1.520 0.006 -0.977
C 2.096 -0.792 -0.038
C -0.612 0.651 -0.203
O 1.987 -0.658 1.162
N 0.678 1.047 -0.561
H 0.651 1.768 -1.265
H 2.687 -1.591 -0.504
H -0.125 -0.401 1.547
N -0.843 -0.085 0.913
H 1.362 -0.395 -1.891
N -1.723 0.967 -0.807
N -2.751 0.424 -0.049
SMILES: O=CNNc1nnc[nH]1

12
C2H3N5O2
H 2.527 0.838 1.076
N -2.133 -0.468 -0.223
N -0.211 0.801 -0.810
H -0.744 1.627 -0.581
C 1.440 0.862 0.921
N 1.112 0.913 -0.406
N -1.070 -2.420 -0.010
O 0.625 0.874 1.810
C -0.854 -0.359 -0.418
H 1.798 0.694 -1.107
N -0.194 -1.559 -0.289
O -2.296 -1.802 0.036
SMILES: O=CNNc1nnon1